Calculated positions (Å), relaxed molecules. Atoms in the order of the SMILES, hydrogens last

CC(=O)CCO[SiH2]C(F)F

Bonds of each atom but hydrogen, with their lengths:
C1: C2 1.502, H11 1.089, H12 1.092, H13 1.085
C2: C1 1.502, O3 1.213, C4 1.512
O3: C2 1.213
C4: C2 1.512, C5 1.513, H14 1.091, H15 1.095
C5: C4 1.513, O6 1.417, H16 1.089, H17 1.092
O6: C5 1.417, Si7 1.628
Si7: O6 1.628, C8 1.917, H18 1.469, H19 1.475
C8: Si7 1.917, F9 1.378, F10 1.373, H20 1.087
F9: C8 1.378
F10: C8 1.373

Double bond: C2=O3

{"atoms": ["C", "C", "O", "C", "C", "O", "Si", "C", "F", "F", "H", "H", "H", "H", "H", "H", "H", "H", "H", "H"],
 "positions": [[-2.11, 1.24, -0.822], [-0.721, 0.683, -0.945], [-0.513, -0.442, -1.349], [0.42, 1.58, -0.521], [1.713, 0.818, -0.333], [1.643, 0.015, 0.832], [1.347, -1.583, 0.931], [-0.519, -1.993, 1.094], [-1.19, -0.951, 1.697], [-0.654, -3.082, 1.92], [-2.148, 2.281, -1.138], [-2.388, 1.202, 0.233], [-2.806, 0.638, -1.397], [0.151, 2.105, 0.397], [0.54, 2.343, -1.297], [2.539, 1.514, -0.197], [1.915, 0.203, -1.212], [1.964, -2.045, 2.181], [1.864, -2.309, -0.244], [-1.047, -2.218, 0.171]]}

FC(F)(F)Oc1ccc(OC(F)(F)F)cc1

Bonds of each atom but hydrogen, with their lengths:
F1: C2 1.333
C2: F1 1.333, F3 1.317, F4 1.334, O5 1.347
F3: C2 1.317
F4: C2 1.334
O5: C2 1.347, C6 1.390
C6: O5 1.390, C7 1.389, C16 1.384
C7: C6 1.389, C8 1.382, H17 1.079
C8: C7 1.382, C9 1.389, H18 1.079
C9: C8 1.389, O10 1.390, C15 1.385
O10: C9 1.390, C11 1.347
C11: O10 1.347, F12 1.333, F13 1.317, F14 1.333
F12: C11 1.333
F13: C11 1.317
F14: C11 1.333
C15: C9 1.385, C16 1.395, H19 1.077
C16: C6 1.384, C15 1.395, H20 1.077

Aromatic bonds: C6:C7, C6:C16, C7:C8, C8:C9, C9:C15, C15:C16

{"atoms": ["F", "C", "F", "F", "O", "C", "C", "C", "C", "O", "C", "F", "F", "F", "C", "C", "H", "H", "H", "H"],
 "positions": [[0.544, -1.675, -3.304], [0.572, -0.36, -3.521], [0.299, -0.141, -4.791], [1.816, 0.055, -3.279], [-0.345, 0.304, -2.792], [-0.31, 0.253, -1.403], [-1.324, 0.976, -0.787], [-1.4, 1.006, 0.593], [-0.462, 0.314, 1.348], [-0.649, 0.425, 2.721], [0.187, -0.196, 3.575], [0.188, -1.52, 3.418], [-0.224, 0.078, 4.796], [1.448, 0.218, 3.45], [0.55, -0.408, 0.738], [0.626, -0.439, -0.655], [-2.04, 1.506, -1.396], [-2.178, 1.56, 1.096], [1.285, -0.948, 1.31], [1.418, -1.003, -1.118]]}

FC(F)(F)Oc1cc([C@H]2CO2)on1

Bonds of each atom but hydrogen, with their lengths:
F1: C2 1.319
C2: F1 1.319, F3 1.323, F4 1.322, O5 1.367
F3: C2 1.323
F4: C2 1.322
O5: C2 1.367, C6 1.358
C6: O5 1.358, C7 1.416, N13 1.303
C7: C6 1.416, C8 1.354, H14 1.072
C8: C7 1.354, C9 1.470, O12 1.345
C9: C8 1.470, C10 1.467, O11 1.421, H15 1.083
C10: C9 1.467, O11 1.428, H16 1.083, H17 1.080
O11: C9 1.421, C10 1.428
O12: C8 1.345, N13 1.394
N13: C6 1.303, O12 1.394

Aromatic bonds: C6:C7, C6:N13, C7:C8, C8:O12, O12:N13

{"atoms": ["F", "C", "F", "F", "O", "C", "C", "C", "C", "C", "O", "O", "N", "H", "H", "H", "H"],
 "positions": [[-0.418, -3.974, -2.258], [-0.834, -3.17, -1.298], [-0.638, -3.763, -0.132], [-2.13, -2.958, -1.452], [-0.106, -2.02, -1.422], [-0.331, -1.002, -0.552], [0.358, 0.232, -0.64], [-0.168, 0.922, 0.399], [0.088, 2.269, 0.928], [1.434, 2.637, 1.382], [0.936, 3.069, 0.115], [-1.087, 0.184, 1.046], [-1.188, -1.061, 0.428], [1.092, 0.548, -1.355], [-0.769, 2.773, 1.357], [1.543, 3.419, 2.123], [2.217, 1.894, 1.335]]}

FC(F)(F)c1ccc([C@@H]2C=C[C@@H](Br)C=C2)cc1

Bonds of each atom but hydrogen, with their lengths:
F1: C2 1.338
C2: F1 1.338, F3 1.338, F4 1.342, C5 1.499
F3: C2 1.338
F4: C2 1.342
C5: C2 1.499, C6 1.388, C17 1.393
C6: C5 1.388, C7 1.390, H18 1.080
C7: C6 1.390, C8 1.392, H19 1.082
C8: C7 1.392, C9 1.518, C16 1.395
C9: C8 1.518, C10 1.501, C15 1.501, H20 1.095
C10: C9 1.501, C11 1.334, H21 1.083
C11: C10 1.334, C12 1.484, H22 1.082
C12: C11 1.484, Br13 1.991, C14 1.484, H23 1.088
Br13: C12 1.991
C14: C12 1.484, C15 1.334, H24 1.081
C15: C9 1.501, C14 1.334, H25 1.082
C16: C8 1.395, C17 1.386, H26 1.082
C17: C5 1.393, C16 1.386, H27 1.080

Double bonds: C10=C11, C14=C15
Aromatic bonds: C5:C6, C5:C17, C6:C7, C7:C8, C8:C16, C16:C17

C12 [C@@H]: H23, Br13, C14 clockwise seen from C11

{"atoms": ["F", "C", "F", "F", "C", "C", "C", "C", "C", "C", "C", "C", "Br", "C", "C", "C", "C", "H", "H", "H", "H", "H", "H", "H", "H", "H", "H"],
 "positions": [[0.291, 2.237, 4.412], [-0.777, 1.501, 4.085], [-1.863, 2.248, 4.316], [-0.821, 0.477, 4.951], [-0.718, 1.022, 2.666], [-1.894, 0.774, 1.971], [-1.833, 0.285, 0.671], [-0.607, 0.039, 0.06], [-0.531, -0.497, -1.358], [0.136, -1.841, -1.376], [1.197, -2.136, -2.129], [1.824, -1.156, -3.05], [1.68, -1.859, -4.907], [1.214, 0.196, -3.014], [0.153, 0.488, -2.26], [0.566, 0.295, 0.77], [0.517, 0.782, 2.067], [-2.848, 0.968, 2.438], [-2.749, 0.094, 0.128], [-1.562, -0.622, -1.705], [-0.276, -2.595, -0.716], [1.635, -3.125, -2.093], [2.904, -1.116, -2.921], [1.662, 0.952, -3.643], [-0.249, 1.493, -2.271], [1.523, 0.112, 0.299], [1.428, 0.983, 2.611]]}